**Bonds broken and formed (calculated, gas phase, 298.15 K, bond dissociation enthalpies in kJ/mol, machine-learned potential, ±3 kJ/mol)**

C=CCC=CC(=O)CCc1ccccc1 + chlorine (ClCl) → C=CCC=CCl + O=C(Cl)CCc1ccccc1
Broken: C-C in C=CCC=CC(=O)CCc1ccccc1 407.9, Cl-Cl in chlorine (ClCl) 242.0
Formed: C-Cl in C=CCC=CCl 399.8, C-Cl in O=C(Cl)CCc1ccccc1 353.3
ΔH = 649.9 - 753.1 = -103.2 kJ/mol

CS(=O)(=O)C(N)Cc1ccc(C(F)(F)F)cc1 + chloromethane (CCl) → Cc1ccc(C(F)(F)F)cc1 + CS(=O)(=O)C(N)CCl
Broken: C-C in CS(=O)(=O)C(N)Cc1ccc(C(F)(F)F)cc1 433.1, C-Cl in chloromethane (CCl) 349.7
Formed: C-C in Cc1ccc(C(F)(F)F)cc1 434.9, C-Cl in CS(=O)(=O)C(N)CCl 347.4
ΔH = 782.8 - 782.3 = 0.5 kJ/mol